# Enthalpies of isomers, computed (gas phase, 298.15 K, ±0.3 kcal/mol)

## C8H7ClN2O3

isomer	relative enthalpy (kcal/mol)
O=[N+]([O-])c1ccc(/C(CCl)=N\O)cc1	1.4
O=[N+]([O-])c1ccc(/C(CCl)=N/O)cc1	0.0

## C7H10O2

isomer	relative enthalpy (kcal/mol)
COCC#CCC(C)=O	37.3
C#CCC/C(O)=C/CO	35.7
OCCCc1ccco1	0.0

## C3H5N3O

isomer	relative enthalpy (kcal/mol)
[N-]=[N+]=NC[C@@H]1CO1	81.4
CN(CC#N)N=O	70.7
C#CNC(=O)NN	59.5
CC(=O)CN=[N+]=[N-]	53.6
Nc1cc(O)[nH]n1	22.2
Nc1cc(O)n[nH]1	20.6
N=C=NCC(N)=O	13.3
N#CCNC(N)=O	0.0

## C5H8N2Si

isomer	relative enthalpy (kcal/mol)
N#CC[C@@H](C#N)C[SiH3]	11.2
N#CCC[SiH2]CC#N	0.0